# Conformers (computed, gas phase, atoms numbered as in the SMILES, hydrogens last, from a machine-learned potential, ±0.4 kJ/mol)

## CC(C)[C@H]1C[C@@H]1/C=C\Cl

conformer	shape	ΔE (kJ/mol)
1	C1-C2-C4-C5 -152°; C5-C6-C7-C8 148°	0.00
2	C1-C2-C4-C5 -28°; C5-C6-C7-C8 149°	5.82
3	C1-C2-C4-C5 83°; C5-C6-C7-C8 148°	6.67

## CC(C)/C=C/[C@H]1C[C@H]1C(C)(C)C

conformer	shape	ΔE (kJ/mol)
1	C1-C2-C4-C5 124°; C4-C5-C6-C7 167°; C7-C8-C9-C10 -92°	0.00
2	C1-C2-C4-C5 1°; C4-C5-C6-C7 156°; C7-C8-C9-C10 142°	0.67
3	C1-C2-C4-C5 123°; C4-C5-C6-C7 160°; C7-C8-C9-C10 -92°	0.76
4	C1-C2-C4-C5 -120°; C4-C5-C6-C7 30°; C7-C8-C9-C10 25°	1.29
5	C1-C2-C4-C5 123°; C4-C5-C6-C7 33°; C7-C8-C9-C10 33°	2.97

## CC(C)/C=C/[C@H]1C[C@@H]1C(C)(C)C

conformer	shape	ΔE (kJ/mol)
1	C1-C2-C4-C5 -119°; C4-C5-C6-C7 146°; C7-C8-C9-C10 -36°	0.00
2	C1-C2-C4-C5 119°; C4-C5-C6-C7 20°; C7-C8-C9-C10 -155°	4.22
3	C1-C2-C4-C5 -120°; C4-C5-C6-C7 -97°; C7-C8-C9-C10 -40°	4.58
4	C1-C2-C4-C5 2°; C4-C5-C6-C7 -97°; C7-C8-C9-C10 -40°	6.13
5	C1-C2-C4-C5 -120°; C4-C5-C6-C7 -29°; C7-C8-C9-C10 -159°	6.48

## CC(C)/C=C/[C@H]1C[C@@H]1C=O

conformer	shape	ΔE (kJ/mol)
1	C1-C2-C4-C5 -119°; C4-C5-C6-C7 23°; C7-C8-C9-O10 -31°	0.00
2	C1-C2-C4-C5 122°; C4-C5-C6-C7 23°; C7-C8-C9-O10 -30°	1.35
3	C1-C2-C4-C5 -119°; C4-C5-C6-C7 -95°; C7-C8-C9-O10 -31°	2.15
4	C1-C2-C4-C5 -118°; C4-C5-C6-C7 -96°; C7-C8-C9-O10 148°	2.90
5	C1-C2-C4-C5 2°; C4-C5-C6-C7 -94°; C7-C8-C9-O10 -32°	3.53